# Reaction energies (calculated, isolated molecules, 298.15 K, ±0.8 kcal/mol)

reaction: heat of reaction (kcal/mol); Gibbs energy of reaction (kcal/mol); log10 K
CC(C)Nc1ncc(NC(=O)NC2CCCC2)[nH]1 + chlorine, ClCl = CC(C)Nc1nc(Cl)c(NC(=O)NC2CCCC2)[nH]1 + hydrogen chloride, Cl: -29.7; -29.3; 21.4
CC(C)Nc1ncc(NC(=O)NC2CCCC2)[nH]1 + chlorine, ClCl = CC(C)Nc1ncc(NC(=O)NC2CCC(Cl)C2)[nH]1 + hydrogen chloride, Cl: -30.8; -29.5; 21.6
CC(C)Nc1ncc(NC(=O)NC2CCCC2)[nH]1 + nitric acid, O[N+](=O)[O-] = CC(C)Nc1nc([N+](=O)[O-])c(NC(=O)NC2CCCC2)[nH]1 + water, O: -38.8; -36.6; 26.8
CC(C)Nc1ncc(NC(=O)NC2CCCC2)[nH]1 + methane, C = ethane, CC + CCNc1ncc(NC(=O)NC2CCCC2)[nH]1: 6.1; 5.0; -3.7
N#Cc1cnc(O)nc1 + methane, C = hydrogen cyanide, C#N + Cc1cnc(O)nc1: 6.7; 5.6; -4.1
N#Cc1cnc(O)nc1 + chlorine, ClCl = N#Cc1cnc(O)nc1Cl + hydrogen chloride, Cl: -28.8; -28.2; 20.7
N#Cc1cnc(O)nc1 + nitric acid, O[N+](=O)[O-] = N#Cc1cnc(O)nc1[N+](=O)[O-] + water, O: -20.3; -19.0; 13.9
N#Cc1cnc(O)nc1 + water, O = NC(=O)c1cnc(O)nc1: -19.0; -7.8; 5.7
COC(=O)COC(=O)c1cccc(Cl)c1 + chlorine, ClCl = COC(=O)C(Cl)OC(=O)c1cccc(Cl)c1 + hydrogen chloride, Cl: -24.9; -24.3; 17.8
COC(=O)COC(=O)c1cccc(Cl)c1 + methane, C = COC(=O)c1cccc(Cl)c1 + methyl acetate, COC(C)=O: 1.5; -2.2; 1.6
COC(=O)COC(=O)c1cccc(Cl)c1 + nitric acid, O[N+](=O)[O-] = COC(=O)COC(=O)c1cccc(Cl)c1[N+](=O)[O-] + water, O: -19.5; -17.8; 13.1
COC(=O)COC(=O)c1cccc(Cl)c1 + water, O = COC(=O)CO + O=C(O)c1cccc(Cl)c1: 1.3; -1.0; 0.8
O=C(O)c1ccncc1C1CC1 + chlorine, ClCl = O=C(O)c1ccncc1C1CC1Cl + hydrogen chloride, Cl: -28.7; -27.7; 20.3
O=C(O)c1ccncc1C1CC1 + nitric acid, O[N+](=O)[O-] = O=C(O)c1ccnc([N+](=O)[O-])c1C1CC1 + water, O: -25.8; -24.5; 17.9
O=C(O)c1ccncc1C1CC1 + chlorine, ClCl = O=C(O)c1ccncc1C1(Cl)CC1 + hydrogen chloride, Cl: -27.1; -26.2; 19.2
O=C(O)c1ccncc1C1CC1 + nitric acid, O[N+](=O)[O-] = O=C(O)c1cc([N+](=O)[O-])ncc1C1CC1 + water, O: -28.1; -26.7; 19.6
O=C(O)CCc1cccc(S)c1 + chlorine, ClCl = O=C(O)C(Cl)Cc1cccc(S)c1 + hydrogen chloride, Cl: -25.8; -25.2; 18.5
O=C(O)CCc1cccc(S)c1 + chlorine, ClCl = O=C(O)CCc1cc(S)cc(Cl)c1 + hydrogen chloride, Cl: -29.3; -28.7; 21.0
O=C(O)CCc1cccc(S)c1 + chlorine, ClCl = O=C(O)CCc1cc(S)ccc1Cl + hydrogen chloride, Cl: -29.9; -29.3; 21.5
O=C(O)CCc1cccc(S)c1 + methane, C = CCCc1cccc(S)c1 + formic acid, O=CO: 10.1; 7.4; -5.4
CC(N)C(=O)NCCl + water, O = CC(N)C(=O)NCO + hydrogen chloride, Cl: 1.3; 2.2; -1.6
CC(N)C(=O)NCCl + chlorine, ClCl = CC(N)(Cl)C(=O)NCCl + hydrogen chloride, Cl: -30.8; -30.0; 22.0
CC(N)C(=O)NCCl + water, O = alanine, CC(N)C(=O)O + NCCl: 4.2; 2.6; -1.9
CC(N)C(=O)NCCl + methane, C = ethane, CC + NCC(=O)NCCl: 5.7; 4.6; -3.4